Calculated forces (kJ/mol/nm, ±9) and positions (nm), distorted molecules. Atoms in the order of the SMILES, hydrogens last

c1ccc([C@@H]2C[C@@H]2c2cccs2)cc1

Energy above the relaxed shape: 109.1 kJ/mol

{"atoms": ["C", "C", "C", "C", "C", "C", "C", "C", "C", "C", "C", "S", "C", "C", "H", "H", "H", "H", "H", "H", "H", "H", "H", "H", "H", "H"],
 "forces": [[5.0, -7.0, -40.0], [101.0, 54.0, 11.0], [15.0, 39.0, 93.0], [-2142.0, -123.0, -1396.0], [5246.0, 6177.0, 3767.0], [110.0, -2195.0, -1540.0], [-978.0, -1669.0, 633.0], [-2.0, -602.0, 107.0], [-24.0, 10.0, 18.0], [-52.0, 19.0, 35.0], [-3.0, -19.0, -44.0], [25.0, 0.0, -22.0], [-210.0, 196.0, -195.0], [32.0, 127.0, -76.0], [-8.0, -15.0, -1.0], [18.0, -5.0, 1.0], [-19.0, -44.0, 21.0], [-2118.0, -2061.0, -1325.0], [168.0, -635.0, 17.0], [-44.0, 423.0, -65.0], [-85.0, 390.0, -46.0], [15.0, -19.0, -1.0], [5.0, 8.0, 6.0], [-9.0, 3.0, 3.0], [-44.0, -55.0, 23.0], [-4.0, -1.0, 15.0]],
 "positions": [[-0.1678, 0.2229, -0.1531], [-0.1495, 0.2291, -0.0152], [-0.0352, 0.1752, 0.0423], [0.0626, 0.1144, -0.0367], [0.1703, 0.0425, 0.0192], [0.2458, -0.0693, -0.0237], [0.1726, -0.0726, 0.1074], [0.0424, -0.1408, 0.1194], [-0.0314, -0.2067, 0.025], [-0.157, -0.2521, 0.0741], [-0.1768, -0.22, 0.2052], [-0.0431, -0.1339, 0.2689], [0.0436, 0.1092, -0.1746], [-0.0708, 0.1632, -0.2326], [-0.2569, 0.2644, -0.1979], [-0.2247, 0.2751, 0.0473], [-0.0219, 0.1785, 0.1496], [0.2518, 0.1297, 0.0705], [0.1977, -0.117, -0.1078], [0.3533, -0.0791, -0.0214], [0.2344, -0.077, 0.1962], [0.0022, -0.2222, -0.0763], [-0.2288, -0.3066, 0.0148], [-0.2613, -0.2432, 0.2677], [0.119, 0.063, -0.237], [-0.0841, 0.1585, -0.3399]]}

NC[C@@H]1C(=O)NC(=O)[C@@H]1c1ccco1

Energy above the relaxed shape: 948.5 kJ/mol

{"atoms": ["N", "C", "C", "C", "O", "N", "C", "O", "C", "C", "C", "C", "C", "O", "H", "H", "H", "H", "H", "H", "H", "H", "H", "H"],
 "forces": [[-755.0, 3159.0, -4195.0], [-12910.0, 5930.0, -5261.0], [10039.0, -7236.0, 14308.0], [-19006.0, -7937.0, 11562.0], [16694.0, 6363.0, -11046.0], [958.0, 3610.0, 304.0], [1594.0, -1818.0, -821.0], [-93.0, 1413.0, 375.0], [-2176.0, -3181.0, -5903.0], [19539.0, 10642.0, 4519.0], [-18736.0, -11995.0, -5672.0], [1601.0, 3606.0, 568.0], [918.0, 844.0, 1061.0], [-6124.0, 8.0, 857.0], [827.0, -2019.0, 3629.0], [1145.0, 804.0, 465.0], [2297.0, 2313.0, -3148.0], [897.0, -1777.0, -711.0], [-632.0, -1251.0, -2165.0], [-307.0, -1714.0, -415.0], [1509.0, 589.0, 1921.0], [730.0, 2262.0, 1194.0], [1746.0, -438.0, -157.0], [243.0, -2178.0, -1266.0]],
 "positions": [[-0.0187, 0.0469, -0.181], [0.0683, 0.1468, -0.0898], [0.1345, 0.0649, -0.0245], [0.2532, -0.0139, -0.0893], [0.3357, 0.0163, -0.1447], [0.2117, -0.1602, -0.0658], [0.0921, -0.1739, 0.0039], [0.0326, -0.281, 0.005], [0.0701, -0.0419, 0.0849], [-0.0801, -0.0413, 0.109], [-0.1775, -0.0909, 0.079], [-0.2964, -0.0263, 0.1441], [-0.2324, 0.0871, 0.1976], [-0.0809, 0.0779, 0.1797], [-0.0409, 0.1039, -0.2847], [-0.1158, 0.021, -0.153], [0.1265, 0.2051, -0.1443], [0.0027, 0.226, -0.0325], [0.1915, 0.133, 0.0652], [0.2505, -0.2048, -0.145], [0.1143, -0.0659, 0.1747], [-0.194, -0.1917, 0.0204], [-0.4092, -0.0327, 0.1404], [-0.2589, 0.1837, 0.2575]]}